Calculated bond lengths and angles (gas phase, atoms numbered as in the SMILES, hydrogens last)

CS(=O)(=O)[C@H]1C(=O)OC[C@@H]1S:

bond,length (Å)
C1-S2,1.760
S2=O3,1.432
S2=O4,1.435
S2-C5,1.798
C5-C6,1.523
C6=O7,1.196
C6-O8,1.344
O8-C9,1.440
C9-C10,1.530
C10-S11,1.814
C10-C5,1.528

angle,value (degrees)
C1-S2-O3,109.1
C1-S2-O4,109.1
C1-S2-C5,103.8
O3-S2-O4,119.9
O3-S2-C5,106.8
O4-S2-C5,107.0
S2-C5-C6,110.4
S2-C5-C10,109.8
C6-C5-C10,103.6
C5-C6-O7,126.8
C5-C6-O8,109.5
O7-C6-O8,123.7
C6-O8-C9,110.9
O8-C9-C10,105.4

C=CCC[C@H](Br)CC:

bond,length (Å)
C1=C2,1.332
C2-C3,1.497
C3-C4,1.529
C4-C5,1.517
C5-Br6,1.969
C5-C7,1.517
C7-C8,1.520

angle,value (degrees)
C1-C2-C3,124.4
C2-C3-C4,112.3
C3-C4-C5,114.7
C4-C5-Br6,109.2
C4-C5-C7,112.9
Br6-C5-C7,109.6
C5-C7-C8,114.4

O=S(=O)(CCCO)[C@](c1nc[nH]n1)(c1nnncc1F)C(F)(F)F:

bond,length (Å)
O1=S2,1.430
S2=O3,1.435
S2-C4,1.771
C4-C5,1.529
C5-C6,1.526
C6-O7,1.415
S2-C8,1.869
C8-C9,1.503
C9:N10,1.359
N10:C11,1.316
C11:N12,1.342
N12:N13,1.345
C8-C14,1.518
C14:N15,1.338
N15:N16,1.313
N16:N17,1.323
N17:C18,1.330
C18:C19,1.379
C19-F20,1.320
C8-C21,1.551
C21-F22,1.321
C21-F23,1.342
C21-F24,1.327
N13:C9,1.320
C19:C14,1.384

angle,value (degrees)
O1-S2-O3,119.3
O1-S2-C4,110.0
O1-S2-C8,105.4
O3-S2-C4,108.9
O3-S2-C8,105.2
C4-S2-C8,107.2
S2-C4-C5,110.1
C4-C5-C6,114.6
C5-C6-O7,112.3
S2-C8-C9,111.1
S2-C8-C14,103.3
S2-C8-C21,111.4
C9-C8-C14,111.5
C9-C8-C21,107.8

FC(F)[C@H]1N[C@@H]1C(F)(F)F:

bond,length (Å)
F1-C2,1.360
C2-F3,1.355
C2-C4,1.498
C4-N5,1.460
N5-C6,1.458
C6-C7,1.498
C7-F8,1.330
C7-F9,1.334
C7-F10,1.340
C6-C4,1.474

angle,value (degrees)
F1-C2-F3,107.1
F1-C2-C4,110.3
F3-C2-C4,109.6
C2-C4-N5,119.8
C2-C4-C6,118.6
N5-C4-C6,59.6
C4-N5-C6,60.7
N5-C6-C7,115.5
N5-C6-C4,59.7
C7-C6-C4,120.2
C6-C7-F8,112.5
C6-C7-F9,111.1
C6-C7-F10,110.1
F8-C7-F9,107.9

Fc1ccc(Cl)cn1:

bond,length (Å)
F1-C2,1.332
C2:C3,1.390
C3:C4,1.383
C4:C5,1.392
C5-Cl6,1.725
C5:C7,1.385
C7:N8,1.338
N8:C2,1.307

angle,value (degrees)
F1-C2-C3,118.1
F1-C2-N8,116.0
C3-C2-N8,125.9
C2-C3-C4,117.0
C3-C4-C5,118.3
C4-C5-Cl6,120.5
C4-C5-C7,119.6
Cl6-C5-C7,119.9
C5-C7-N8,122.3
C7-N8-C2,117.0

CC[C@H]1C[C@H](C(=O)OC)[C@H](S(C)(=O)=O)C[C@@H]1CC:

bond,length (Å)
C1-C2,1.524
C2-C3,1.529
C3-C4,1.530
C4-C5,1.538
C5-C6,1.510
C6=O7,1.209
C6-O8,1.337
O8-C9,1.433
C5-C10,1.526
C10-S11,1.802
S11-C12,1.766
S11=O13,1.438
S11=O14,1.437
C10-C15,1.524
C15-C16,1.532
C16-C17,1.533
C17-C18,1.525
C16-C3,1.537

angle,value (degrees)
C1-C2-C3,114.1
C2-C3-C4,110.7
C2-C3-C16,112.0
C4-C3-C16,109.6
C3-C4-C5,113.3
C4-C5-C6,109.6
C4-C5-C10,108.8
C6-C5-C10,114.4
C5-C6-O7,126.4
C5-C6-O8,110.4
O7-C6-O8,123.1
C6-O8-C9,114.8
C5-C10-S11,113.5
C5-C10-C15,114.0